## Computed bond lengths and angles (isolated molecules, atoms numbered as in the SMILES, hydrogens last)

### N[C@@]12CN[C@@H]1C[C@H]1CCN[C@@]1(/C=N/O)N2

| bond | length (Å) |
| --- | --- |
| N1-C2 | 1.451 |
| C2-C3 | 1.541 |
| C3-N4 | 1.495 |
| N4-C5 | 1.491 |
| C5-C6 | 1.515 |
| C6-C7 | 1.525 |
| C7-C8 | 1.537 |
| C8-C9 | 1.521 |
| C9-N10 | 1.463 |
| N10-C11 | 1.469 |
| C11-C12 | 1.511 |
| C12=N13 | 1.270 |
| N13-O14 | 1.402 |
| C11-N15 | 1.454 |
| C5-C2 | 1.553 |
| C11-C7 | 1.565 |
| N15-C2 | 1.447 |

| angle | value (degrees) |
| --- | --- |
| N1-C2-C3 | 111.6 |
| N1-C2-C5 | 118.4 |
| N1-C2-N15 | 111.0 |
| C3-C2-C5 | 86.4 |
| C3-C2-N15 | 116.0 |
| C5-C2-N15 | 111.6 |
| C2-C3-N4 | 91.3 |
| C3-N4-C5 | 90.4 |
| N4-C5-C6 | 112.3 |
| N4-C5-C2 | 91.0 |
| C6-C5-C2 | 112.2 |
| C5-C6-C7 | 110.6 |
| C6-C7-C8 | 114.0 |
| C6-C7-C11 | 111.8 |

### O=S(=O)([C@@H]1CCC[C@@H]1S)[C@H]1C[C@@H]2CCCCC[C@@H]2CN1

| bond | length (Å) |
| --- | --- |
| O1=S2 | 1.440 |
| S2=O3 | 1.439 |
| S2-C4 | 1.800 |
| C4-C5 | 1.547 |
| C5-C6 | 1.542 |
| C6-C7 | 1.527 |
| C7-C8 | 1.526 |
| C8-S9 | 1.817 |
| S2-C10 | 1.791 |
| C10-C11 | 1.524 |
| C11-C12 | 1.534 |
| C12-C13 | 1.536 |
| C13-C14 | 1.528 |
| C14-C15 | 1.526 |
| C15-C16 | 1.529 |
| C16-C17 | 1.530 |
| C17-C18 | 1.534 |
| C18-C19 | 1.531 |
| C19-N20 | 1.462 |
| C8-C4 | 1.543 |
| N20-C10 | 1.452 |
| C18-C12 | 1.536 |

| angle | value (degrees) |
| --- | --- |
| O1-S2-O3 | 119.1 |
| O1-S2-C4 | 106.9 |
| O1-S2-C10 | 106.9 |
| O3-S2-C4 | 106.8 |
| O3-S2-C10 | 107.9 |
| C4-S2-C10 | 109.0 |
| S2-C4-C5 | 113.5 |
| S2-C4-C8 | 118.8 |
| C5-C4-C8 | 104.6 |
| C4-C5-C6 | 106.5 |
| C5-C6-C7 | 105.3 |
| C6-C7-C8 | 102.6 |
| C7-C8-S9 | 111.4 |
| C7-C8-C4 | 104.2 |

### COP(=O)(OC)O[C@@H]1CCC[C@@H]1Cl

| bond | length (Å) |
| --- | --- |
| C1-O2 | 1.438 |
| O2-P3 | 1.569 |
| P3=O4 | 1.460 |
| P3-O5 | 1.570 |
| O5-C6 | 1.435 |
| P3-O7 | 1.575 |
| O7-C8 | 1.427 |
| C8-C9 | 1.523 |
| C9-C10 | 1.545 |
| C10-C11 | 1.544 |
| C11-C12 | 1.519 |
| C12-Cl13 | 1.795 |
| C12-C8 | 1.525 |

| angle | value (degrees) |
| --- | --- |
| C1-O2-P3 | 117.5 |
| O2-P3-O4 | 116.1 |
| O2-P3-O5 | 102.5 |
| O2-P3-O7 | 103.0 |
| O4-P3-O5 | 115.7 |
| O4-P3-O7 | 115.1 |
| O5-P3-O7 | 102.6 |
| P3-O5-C6 | 118.1 |
| P3-O7-C8 | 119.2 |
| O7-C8-C9 | 110.5 |
| O7-C8-C12 | 115.1 |
| C9-C8-C12 | 104.7 |
| C8-C9-C10 | 104.7 |
| C9-C10-C11 | 105.8 |

### COP(=O)(OC)O[C@@H]1CCC[C@H]1Cl

| bond | length (Å) |
| --- | --- |
| C1-O2 | 1.434 |
| O2-P3 | 1.571 |
| P3=O4 | 1.460 |
| P3-O5 | 1.569 |
| O5-C6 | 1.436 |
| P3-O7 | 1.574 |
| O7-C8 | 1.449 |
| C8-C9 | 1.524 |
| C9-C10 | 1.548 |
| C10-C11 | 1.539 |
| C11-C12 | 1.519 |
| C12-Cl13 | 1.795 |
| C12-C8 | 1.525 |

| angle | value (degrees) |
| --- | --- |
| C1-O2-P3 | 118.1 |
| O2-P3-O4 | 115.5 |
| O2-P3-O5 | 102.9 |
| O2-P3-O7 | 102.5 |
| O4-P3-O5 | 115.8 |
| O4-P3-O7 | 115.8 |
| O5-P3-O7 | 102.5 |
| P3-O5-C6 | 118.2 |
| P3-O7-C8 | 119.1 |
| O7-C8-C9 | 107.2 |
| O7-C8-C12 | 107.8 |
| C9-C8-C12 | 104.6 |
| C8-C9-C10 | 105.8 |
| C9-C10-C11 | 105.8 |